Reaction enthalpies from bond strengths (calculated, isolated molecules, 298.15 K, bond dissociation enthalpies in kJ/mol, ±2 kJ/mol):

C1CC2CNCSC2S1 + chloromethane (CCl) -> methane (C) + ClC1NCC2CCSC2S1: ΔH -33.6 kJ/mol
  broken: H-C in C1CC2CNCSC2S1 377.7, C-Cl in chloromethane (CCl) 349.7
  formed: H-C in methane (C) 438.0, C-Cl in ClC1NCC2CCSC2S1 323.0